Electron affinities of radicals, computed (isolated molecules, 298.15 K, ±1.8 kJ/mol)

radical,anion,electron affinity (kJ/mol)
[NH]C1COC(F)C1,[NH-]C1COC(F)C1,123